Reaction enthalpies from bond strengths, calculated (isolated molecules, 298.15 K, bond dissociation enthalpies in kJ/mol, ±2 kJ/mol)

ON=COc1nnsn1 + O → Oc1nnsn1 + OC=NO: ΔH -34.2 kJ/mol
  broken: C-O in ON=COc1nnsn1 322.3, O-H in O 496.4
  formed: C-O in Oc1nnsn1 497.8, O-H in OC=NO 355.1